## Calculated bond lengths and angles of CCc1n[nH]c2c1[C@H](CCC[C@H]1NCCS1)CO2 (gas phase, atoms numbered as in the SMILES, hydrogens last)

bond,length (Å)
C1-C2,1.528
C2-C3,1.492
C3:N4,1.335
N4:N5,1.372
N5:C6,1.337
C6:C7,1.359
C7-C8,1.503
C8-C9,1.532
C9-C10,1.523
C10-C11,1.527
C11-C12,1.516
C12-N13,1.442
N13-C14,1.456
C14-C15,1.537
C15-S16,1.817
C8-C17,1.561
C17-O18,1.467
C7:C3,1.415
S16-C12,1.863
O18-C6,1.343

angle,value (degrees)
C1-C2-C3,112.0
C2-C3-N4,119.6
C2-C3-C7,129.6
N4-C3-C7,110.7
C3-N4-N5,105.6
N4-N5-C6,109.9
N5-C6-C7,109.7
N5-C6-O18,131.8
C7-C6-O18,118.4
C6-C7-C8,107.6
C6-C7-C3,104.0
C8-C7-C3,147.9
C7-C8-C9,114.7
C7-C8-C17,99.3